## Computed enthalpies of isomers (gas phase, 298.15 K, ±0.9 kcal/mol)

### C11H11BN2O3

isomer	relative enthalpy (kcal/mol)
O=C(Nc1ccccc1)c1cc(B(O)O)c[nH]1	0.0
C=Cc1ccc2cc(B(O)O)c(O)c(N)c2n1	7.3
OB(O)c1nccc([C@H](O)c2ccccc2)n1	15.0
COc1ccc(-c2nccc(B(O)O)n2)cc1	18.5
COc1ccc(-c2ccnc(B(O)O)n2)cc1	20.0
OB(O)[C@H](Oc1cccnc1)c1ccccn1	27.2

### C15H18F2N4O3

isomer	relative enthalpy (kcal/mol)
C[C@H]1CC[C@@H](NC(=O)[C@]2(C(F)(F)NC(=O)c3cccnc3)CO2)N1	0.0
NC(=O)[C@]1(F)C[C@H]1C(=O)N[C@H]1Cc2c1[nH]c1c2C[C@@H](O)[C@H](CF)N1	33.7